Deprotonation enthalpies (calculated, gas phase, 298.15 K, machine-learned potential, ±0.5 kcal/mol)

NCc1ccc(Cl)s1:

ion formed	atom	deprotonation enthalpy (kcal/mol)
[NH-]Cc1ccc(Cl)s1	N	382.0

C=CCC=NOC(C)=O:

ion formed	atom	deprotonation enthalpy (kcal/mol)
C=CCC=NOC([CH2-])=O	C	366.4

Cc1cc(N)cc(S)c1:

ion formed	atom	deprotonation enthalpy (kcal/mol)
Cc1cc(N)cc([S-])c1	S	341.5
Cc1cc([NH-])cc(S)c1	N	362.2

CS(=O)(=O)C(Cl)Cl:

ion formed	atom	deprotonation enthalpy (kcal/mol)
CS(=O)(=O)[C-](Cl)Cl	C	347.6
[CH2-]S(=O)(=O)C(Cl)Cl	C	351.7

CS(=O)(=O)CC(N)O:

ion formed	atom	deprotonation enthalpy (kcal/mol)
CS(=O)(=O)CC(N)[O-]	O	352.4
[CH2-]S(=O)(=O)CC(N)O	C	356.9
CS(=O)(=O)[CH-]C(N)O	C	359.4
CS(=O)(=O)CC([NH-])O	N	368.5

C1Cc2nsnc2N1:

ion formed	atom	deprotonation enthalpy (kcal/mol)
C1Cc2nsnc2[N-]1	N	354.2

OC1CCCC(O)O1:

ion formed	atom	deprotonation enthalpy (kcal/mol)
[O-]C1CCCC(O)O1	O	353.1

COC(Br)CO:

ion formed	atom	deprotonation enthalpy (kcal/mol)
COC(Br)C[O-]	O	362.4

CN1CCN(CO)CC1:

ion formed	atom	deprotonation enthalpy (kcal/mol)
CN1CCN(C[O-])CC1	O	369.8

O=P(O)(O)OCO:

ion formed	atom	deprotonation enthalpy (kcal/mol)
O=P([O-])(O)OCO	O	322.5